Calculated reaction energies (gas phase, 298.15 K, machine-learned potential, ±0.03 eV)

reaction: type | heat of reaction (eV)
O=Cc1cccc2cc(F)[nH]c12 + methylamine, CN → CN=Cc1cccc2cc(F)[nH]c12 + water, O: imine formation with methylamine | -0.260
O=Cc1cccc2cc(F)[nH]c12 + methane, C → formaldehyde, C=O + Cc1cccc2cc(F)[nH]c12: exchange of groups with methane | 0.738
O=Cc1cccc2cc(F)[nH]c12 + nitric acid, O[N+](=O)[O-] → O=Cc1c([N+](=O)[O-])ccc2cc(F)[nH]c12 + water, O: nitration of the aromatic ring with nitric acid | -1.101
O=Cc1cccc2cc(F)[nH]c12 + hydroxylamine, NO → ON=Cc1cccc2cc(F)[nH]c12 + water, O: oxime formation | -0.521
O=Cc1cccc2cc(F)[nH]c12 + chlorine, ClCl → O=Cc1c(Cl)ccc2cc(F)[nH]c12 + hydrogen chloride, Cl: chlorination of the aromatic ring | -1.185
O=Cc1cccc2cc(F)[nH]c12 + methanol, CO → COC(O)c1cccc2cc(F)[nH]c12: addition of methanol to the carbonyl group | -0.227
O=Cc1cccc2cc(F)[nH]c12 + hydrogen, [H][H] → OCc1cccc2cc(F)[nH]c12: hydrogenation of the C=O bond | -0.501
O=Cc1cccc2cc(F)[nH]c12 + water, O → OC(O)c1cccc2cc(F)[nH]c12: hydration of the carbonyl group | -0.013
O=Cc1cccc2cc(O)[nH]c12 + chlorine, ClCl → O=Cc1cccc2c(Cl)c(O)[nH]c12 + hydrogen chloride, Cl: chlorination of the aromatic ring | -1.212
O=Cc1cccc2cc(O)[nH]c12 + methanol, CO → COC(O)c1cccc2cc(O)[nH]c12: addition of methanol to the carbonyl group | -0.210
O=Cc1cccc2cc(O)[nH]c12 + nitric acid, O[N+](=O)[O-] → O=Cc1cc([N+](=O)[O-])cc2cc(O)[nH]c12 + water, O: nitration of the aromatic ring with nitric acid | -1.359
O=Cc1cccc2cc(O)[nH]c12 + chlorine, ClCl → O=Cc1cc(Cl)cc2cc(O)[nH]c12 + hydrogen chloride, Cl: chlorination of the aromatic ring | -1.246
O=Cc1cccc2cc(O)[nH]c12 + methane, C → formaldehyde, C=O + Cc1cccc2cc(O)[nH]c12: exchange of groups with methane | 0.751
O=Cc1cccc2cc(O)[nH]c12 + water, O → Oc1cc2cccc(C(O)O)c2[nH]1: hydration of the carbonyl group | 0.002
O=Cc1cccc2cc(O)[nH]c12 + nitric acid, O[N+](=O)[O-] → O=Cc1c([N+](=O)[O-])ccc2cc(O)[nH]c12 + water, O: nitration of the aromatic ring with nitric acid | -1.137
O=Cc1cccc2cc(O)[nH]c12 + hydrogen peroxide, OO → O=C(O)c1cccc2cc(O)[nH]c12 + water, O: oxidation of the C(=O)-H group with hydrogen peroxide | -3.754